Reaction energies (calculated, gas phase, 298.15 K, ±2 to 5 kJ/mol):

{"reaction": "OC(O)C(O)C(O)CF → O=CC(O)C(O)CF + O (water)", "delta_h_kj_per_mol": 34.6, "delta_g_kj_per_mol": -15.2}
{"reaction": "COC(O)C(O)C(O)CF → O=CC(O)C(O)CF + CO (methanol)", "delta_h_kj_per_mol": 41.7, "delta_g_kj_per_mol": -12.0}
{"reaction": "OCC(O)C(O)CF → O=CC(O)C(O)CF + [H][H] (hydrogen)", "delta_h_kj_per_mol": 79.5, "delta_g_kj_per_mol": 41.5}
{"reaction": "CN=CC(O)C(O)CF + O (water) → O=CC(O)C(O)CF + CN (methylamine)", "delta_h_kj_per_mol": 25.5, "delta_g_kj_per_mol": 19.9}
{"reaction": "O=CC(=O)C(O)CF + [H][H] (hydrogen) → O=CC(O)C(O)CF", "delta_h_kj_per_mol": -94.8, "delta_g_kj_per_mol": -55.8}
{"reaction": "O=CC(O)C=CF + O (water) → O=CC(O)C(O)CF", "delta_h_kj_per_mol": -53.9, "delta_g_kj_per_mol": -4.8}
{"reaction": "O=CC(O)C(O)(Cl)CF + Cl (hydrogen chloride) → O=CC(O)C(O)CF + ClCl (chlorine)", "delta_h_kj_per_mol": 133.9, "delta_g_kj_per_mol": 129.4}
{"reaction": "N#CC(O)C(O)C(O)CF → O=CC(O)C(O)CF + C#N (hydrogen cyanide)", "delta_h_kj_per_mol": 53.9, "delta_g_kj_per_mol": 8.7}
{"reaction": "COC(O)CC(O)C(O)c1ccco1 → O=CCC(O)C(O)c1ccco1 + CO (methanol)", "delta_h_kj_per_mol": 48.6, "delta_g_kj_per_mol": -9.0}
{"reaction": "O=CCC(O)C(O)c1ccc(Cl)o1 + Cl (hydrogen chloride) → O=CCC(O)C(O)c1ccco1 + ClCl (chlorine)", "delta_h_kj_per_mol": 105.9, "delta_g_kj_per_mol": 103.3}
{"reaction": "O=CCC(O)C(O)(Cl)c1ccco1 + Cl (hydrogen chloride) → O=CCC(O)C(O)c1ccco1 + ClCl (chlorine)", "delta_h_kj_per_mol": 132.7, "delta_g_kj_per_mol": 130.6}
{"reaction": "O=CCC(O)C(O)c1ccc([N+](=O)[O-])o1 + O (water) → O=CCC(O)C(O)c1ccco1 + O[N+](=O)[O-] (nitric acid)", "delta_h_kj_per_mol": 106.3, "delta_g_kj_per_mol": 98.2}
{"reaction": "O=C(O)CC(O)C(O)c1ccco1 + O (water) → O=CCC(O)C(O)c1ccco1 + OO (hydrogen peroxide)", "delta_h_kj_per_mol": 363.4, "delta_g_kj_per_mol": 357.8}
{"reaction": "Cc1ccco1 (2-methylfuran) + O=CCC(O)CO → O=CCC(O)C(O)c1ccco1 + C (methane)", "delta_h_kj_per_mol": -17.9, "delta_g_kj_per_mol": -6.9}
{"reaction": "O=CCC(O)C(O)c1cc([N+](=O)[O-])co1 + O (water) → O=CCC(O)C(O)c1ccco1 + O[N+](=O)[O-] (nitric acid)", "delta_h_kj_per_mol": 112.5, "delta_g_kj_per_mol": 105.9}
{"reaction": "C=O (formaldehyde) + CCC(O)C(O)c1ccco1 → O=CCC(O)C(O)c1ccco1 + C (methane)", "delta_h_kj_per_mol": -50.5, "delta_g_kj_per_mol": -43.2}
{"reaction": "O=[N+]([O-])C(O)(Cl)C(O)CB(O)O + Cl (hydrogen chloride) → O=[N+]([O-])C(O)C(O)CB(O)O + ClCl (chlorine)", "delta_h_kj_per_mol": 114.6, "delta_g_kj_per_mol": 110.1}
{"reaction": "O=[N+]([O-])C=C(O)CB(O)O + O (water) → O=[N+]([O-])C(O)C(O)CB(O)O", "delta_h_kj_per_mol": -7.5, "delta_g_kj_per_mol": 38.6}
{"reaction": "O=[N+]([O-])C(O)C=CB(O)O + O (water) → O=[N+]([O-])C(O)C(O)CB(O)O", "delta_h_kj_per_mol": -60.0, "delta_g_kj_per_mol": -8.4}
{"reaction": "O=C(C(O)CB(O)O)[N+](=O)[O-] + [H][H] (hydrogen) → O=[N+]([O-])C(O)C(O)CB(O)O", "delta_h_kj_per_mol": -104.5, "delta_g_kj_per_mol": -65.1}
{"reaction": "O=C(CB(O)O)C(O)[N+](=O)[O-] + [H][H] (hydrogen) → O=[N+]([O-])C(O)C(O)CB(O)O", "delta_h_kj_per_mol": -83.3, "delta_g_kj_per_mol": -43.8}
{"reaction": "CC(O)CB(O)O + O=[N+]([O-])CO → O=[N+]([O-])C(O)C(O)CB(O)O + C (methane)", "delta_h_kj_per_mol": -34.3, "delta_g_kj_per_mol": -23.0}
{"reaction": "CB(O)O + CC(O)C(O)[N+](=O)[O-] → O=[N+]([O-])C(O)C(O)CB(O)O + C (methane)", "delta_h_kj_per_mol": -14.1, "delta_g_kj_per_mol": -1.7}
{"reaction": "NC(O)C(O)CB(O)O + 2 O (water) → O=[N+]([O-])C(O)C(O)CB(O)O + 3 [H][H] (hydrogen)", "delta_h_kj_per_mol": 445.9, "delta_g_kj_per_mol": 433.0}
{"reaction": "O=[N+]([O-])CC=CO + O (water) → O=[N+]([O-])CC(O)CO", "delta_h_kj_per_mol": -27.3, "delta_g_kj_per_mol": 18.5}
{"reaction": "CC(O)CO + C[N+](=O)[O-] (nitromethane) → O=[N+]([O-])CC(O)CO + C (methane)", "delta_h_kj_per_mol": -17.4, "delta_g_kj_per_mol": -4.3}
{"reaction": "CC[N+](=O)[O-] + OCCO (ethylene glycol) → O=[N+]([O-])CC(O)CO + C (methane)", "delta_h_kj_per_mol": -27.3, "delta_g_kj_per_mol": -15.1}
{"reaction": "NCC(O)CO + 2 O (water) → O=[N+]([O-])CC(O)CO + 3 [H][H] (hydrogen)", "delta_h_kj_per_mol": 442.1, "delta_g_kj_per_mol": 425.4}
{"reaction": "O=C(CO)C[N+](=O)[O-] + [H][H] (hydrogen) → O=[N+]([O-])CC(O)CO", "delta_h_kj_per_mol": -84.9, "delta_g_kj_per_mol": -45.5}
{"reaction": "O=[N+]([O-])C(Cl)C(O)CO + Cl (hydrogen chloride) → O=[N+]([O-])CC(O)CO + ClCl (chlorine)", "delta_h_kj_per_mol": 99.7, "delta_g_kj_per_mol": 95.0}
{"reaction": "O=[N+]([O-])CC(O)(Cl)CO + Cl (hydrogen chloride) → O=[N+]([O-])CC(O)CO + ClCl (chlorine)", "delta_h_kj_per_mol": 141.2, "delta_g_kj_per_mol": 136.8}
{"reaction": "O=CC(O)C[N+](=O)[O-] + [H][H] (hydrogen) → O=[N+]([O-])CC(O)CO", "delta_h_kj_per_mol": -83.6, "delta_g_kj_per_mol": -47.7}
{"reaction": "CC(C)C(O)C(O)CB(O)O → OB(O)CC(O)C(O)C1CC1 + [H][H] (hydrogen)", "delta_h_kj_per_mol": 152.1, "delta_g_kj_per_mol": 118.5}
{"reaction": "OB(O)CC(O)C(O)C1(Cl)CC1 + Cl (hydrogen chloride) → OB(O)CC(O)C(O)C1CC1 + ClCl (chlorine)", "delta_h_kj_per_mol": 115.9, "delta_g_kj_per_mol": 112.3}
{"reaction": "CC1CC1 (methylcyclopropane) + OCC(O)CB(O)O → OB(O)CC(O)C(O)C1CC1 + C (methane)", "delta_h_kj_per_mol": -27.9, "delta_g_kj_per_mol": -17.4}
{"reaction": "O=C(CB(O)O)C(O)C1CC1 + [H][H] (hydrogen) → OB(O)CC(O)C(O)C1CC1", "delta_h_kj_per_mol": -54.8, "delta_g_kj_per_mol": -17.2}
{"reaction": "OB(O)CC(O)=CC1CC1 + O (water) → OB(O)CC(O)C(O)C1CC1", "delta_h_kj_per_mol": -26.2, "delta_g_kj_per_mol": 21.8}
{"reaction": "O=C(C(O)CB(O)O)C1CC1 + [H][H] (hydrogen) → OB(O)CC(O)C(O)C1CC1", "delta_h_kj_per_mol": -63.3, "delta_g_kj_per_mol": -25.2}
{"reaction": "OB(O)CC=C(O)C1CC1 + O (water) → OB(O)CC(O)C(O)C1CC1", "delta_h_kj_per_mol": -35.5, "delta_g_kj_per_mol": 13.6}
{"reaction": "CCCC(O)C(O)CB(O)O → OB(O)CC(O)C(O)C1CC1 + [H][H] (hydrogen)", "delta_h_kj_per_mol": 141.2, "delta_g_kj_per_mol": 108.7}
{"reaction": "O=[N+]([O-])c1cc(C(O)C(O)CB(O)O)ccc1C(F)(F)F + O (water) → OB(O)CC(O)C(O)c1ccc(C(F)(F)F)cc1 + O[N+](=O)[O-] (nitric acid)", "delta_h_kj_per_mol": 85.6, "delta_g_kj_per_mol": 77.4}
{"reaction": "OB(O)C(Cl)C(O)C(O)c1ccc(C(F)(F)F)cc1 + Cl (hydrogen chloride) → OB(O)CC(O)C(O)c1ccc(C(F)(F)F)cc1 + ClCl (chlorine)", "delta_h_kj_per_mol": 111.8, "delta_g_kj_per_mol": 107.0}
{"reaction": "OB(O)CC(O)C(O)c1ccc(C(F)(F)F)c(Cl)c1 + Cl (hydrogen chloride) → OB(O)CC(O)C(O)c1ccc(C(F)(F)F)cc1 + ClCl (chlorine)", "delta_h_kj_per_mol": 108.9, "delta_g_kj_per_mol": 104.0}
{"reaction": "CC(O)c1ccc(C(F)(F)F)cc1 + OCCB(O)O → OB(O)CC(O)C(O)c1ccc(C(F)(F)F)cc1 + C (methane)", "delta_h_kj_per_mol": -37.6, "delta_g_kj_per_mol": -23.7}
{"reaction": "OB(O)CC(O)=Cc1ccc(C(F)(F)F)cc1 + O (water) → OB(O)CC(O)C(O)c1ccc(C(F)(F)F)cc1", "delta_h_kj_per_mol": -22.2, "delta_g_kj_per_mol": 26.1}
{"reaction": "CC(O)CB(O)O + OCc1ccc(C(F)(F)F)cc1 → OB(O)CC(O)C(O)c1ccc(C(F)(F)F)cc1 + C (methane)", "delta_h_kj_per_mol": -41.4, "delta_g_kj_per_mol": -26.8}
{"reaction": "OB(O)CC(O)(Cl)C(O)c1ccc(C(F)(F)F)cc1 + Cl (hydrogen chloride) → OB(O)CC(O)C(O)c1ccc(C(F)(F)F)cc1 + ClCl (chlorine)", "delta_h_kj_per_mol": 131.6, "delta_g_kj_per_mol": 126.7}
{"reaction": "O=C(CB(O)O)C(O)c1ccc(C(F)(F)F)cc1 + [H][H] (hydrogen) → OB(O)CC(O)C(O)c1ccc(C(F)(F)F)cc1", "delta_h_kj_per_mol": -58.5, "delta_g_kj_per_mol": -22.2}